Calculated bond dissociation enthalpies (gas phase, 298.15 K, from a machine-learned potential, ±0.02 eV)

**C#CC(N)(O)CS(C)=O**

bond	radicals formed	bond dissociation enthalpy (eV)
C-C	[C]#C + CS(=O)C[C](N)O	4.941
C-N	C#C[C](O)CS(C)=O + amino radical ([NH2])	3.170
C-O	C#C[C](N)CS(C)=O + hydroxyl radical ([OH])	3.402
C-C	C#C[C](N)O + [CH2]S(C)=O	3.331
C-S	C#CC([CH2])(N)O + C[S]=O	2.516
C-S	C#CC(N)(O)C[S]=O + methyl radical ([CH3])	2.414
C-H	[C]#CC(N)(O)CS(C)=O + hydrogen atom ([H])	5.781
N-H	C#CC([NH])(O)CS(C)=O + hydrogen atom ([H])	4.503
O-H	C#CC(N)([O])CS(C)=O + hydrogen atom ([H])	4.838
C-H	C#CC(N)(O)[CH]S(C)=O + hydrogen atom ([H])	4.373
C-H	C#CC(N)(O)CS([CH2])=O + hydrogen atom ([H])	4.464

**CC1CCCCC1S**

bond	radicals formed	bond dissociation enthalpy (eV)
C-C	methyl radical ([CH3]) + SC1[CH]CCCC1	3.838
C-S	CC1[CH]CCCC1 + sulfanyl radical ([SH])	3.241
C-H	[CH2]C1CCCCC1S + hydrogen atom ([H])	4.408
C-H	C[C]1CCCCC1S + hydrogen atom ([H])	4.251
C-H	CC1[CH]CCCC1S + hydrogen atom ([H])	4.295
C-H	CC1C[CH]CCC1S + hydrogen atom ([H])	4.300
C-H	CC1CC[CH]CC1S + hydrogen atom ([H])	4.296
C-H	CC1CCC[CH]C1S + hydrogen atom ([H])	4.286
C-H	CC1CCCC[C]1S + hydrogen atom ([H])	4.051
S-H	CC1CCCCC1[S] + hydrogen atom ([H])	3.784